Enthalpies of homolysis (calculated, isolated molecules, 298.15 K, ±0.03 eV)

N#CCC1C(=O)OCC1c1ccc(F)cc1:

bond: radicals formed; enthalpy of homolysis (eV)
C-F: N#CCC1C(=O)OCC1c1cc[c]cc1 + [F]; 5.486
C-C: [C]#N + [CH2]C1C(=O)OCC1c1ccc(F)cc1; 5.254
C-H: N#CCC1C(=O)OCC1c1c[c]c(F)cc1 + [H]; 5.005
C-H: N#CCC1C(=O)OCC1c1[c]cc(F)cc1 + [H]; 4.907
C-C: N#CCC1[CH]COC1=O + Fc1cc[c]cc1; 4.491
C-H: N#CCC1C(=O)O[CH]C1c1ccc(F)cc1 + [H]; 4.244
C-H: N#C[CH]C1C(=O)OCC1c1ccc(F)cc1 + [H]; 4.081
C-H: N#CC[C]1C(=O)OCC1c1ccc(F)cc1 + [H]; 4.043
C-H: N#CCC1[C](c2ccc(F)cc2)COC1=O + [H]; 3.830
C-C: [CH2]C#N + O=C1[CH]C(c2ccc(F)cc2)CO1; 3.436

CCc1cnc(S(C)(=O)=O)cn1:

C-H: CCc1cnc(S(C)(=O)=O)[c]n1 + [H]; 4.756
C-H: CCc1[c]nc(S(C)(=O)=O)cn1 + [H]; 4.689
C-H: [CH2]S(=O)(=O)c1cnc(CC)cn1 + [H]; 4.542
C-H: [CH2]Cc1cnc(S(C)(=O)=O)cn1 + [H]; 4.429
C-C: [CH2]C + CS(=O)(=O)c1cn[c]cn1; 4.369
C-H: C[CH]c1cnc(S(C)(=O)=O)cn1 + [H]; 3.757
C-C: [CH3] + [CH2]c1cnc(S(C)(=O)=O)cn1; 3.424
C-S: CCc1cn[c]cn1 + C[S](=O)=O; 3.276
C-S: CCc1cnc([S](=O)=O)cn1 + [CH3]; 3.164